Computed tautomeric equilibria (gas phase, 298.15 K, from a machine-learned potential, ±0.4 kcal/mol)

| tautomer A | tautomer B | ΔH (A to B) (kcal/mol) | ΔG (A to B) (kcal/mol) | B at equilibrium (%) |
| --- | --- | --- | --- | --- |
| C#CCN=C(O)CCO | C#CCNC(=O)CCO | -14.6 | -15.0 | >99 |
| C#CCNC(O)=CCO | C#CCNC(=O)CCO | -23.0 | -23.6 | >99 |
| C#CCNC(O)=CCl | C#CCNC(=O)CCl | -22.8 | -23.5 | >99 |
| C#CCN=C(O)CCl | C#CCNC(=O)CCl | -15.6 | -16.4 | >99 |
| C#CCNC(O)=CF | C#CCNC(=O)CF | -27.3 | -27.9 | >99 |
| C#CCN=C(O)CF | C#CCNC(=O)CF | -15.8 | -15.9 | >99 |
| C#CCN=C(O)CN=C(C)O | C#CCNC(=O)CNC(C)=O | -26.4 | -26.2 | >99 |
| C#CCN=C(O)CNC(=C)O | C#CCNC(=O)CNC(C)=O | -38.7 | -39.6 | >99 |
| C#CCN=C(O)CNC(C)=O | C#CCNC(=O)CNC(C)=O | -11.7 | -12.2 | >99 |
| C#CCNC(=O)CN=C(C)O | C#CCNC(=O)CNC(C)=O | -12.1 | -12.9 | >99 |
| C#CCNC(O)=COC(=C)O | C#CCNC(=O)COC(C)=O | -51.0 | -52.5 | >99 |
| C#CCN=C(O)COC(C)=O | C#CCNC(=O)COC(C)=O | -14.1 | -15.1 | >99 |
| C#CCNC(O)=COC(C)=O | C#CCNC(=O)COC(C)=O | -25.2 | -25.6 | >99 |
| C#CCNC(=O)COC(=C)O | C#CCNC(=O)COC(C)=O | -25.8 | -27.2 | >99 |
| C#CCNC(O)=CSC | C#CCNC(=O)CSC | -19.5 | -19.6 | >99 |
| C#CCN=C(O)CSC | C#CCNC(=O)CSC | -13.7 | -14.0 | >99 |